Heats of reaction (calculated, gas phase, 298.15 K, ±0.4 to 1.2 kcal/mol)

reaction	type	reaction enthalpy (kcal/mol)	Gibbs energy of reaction (kcal/mol)	log10 K
C=CC1CC(NC(C)=O)C(=O)O1 + [H][H] (hydrogen) → CCC1CC(NC(C)=O)C(=O)O1	hydrogenation of the C=C bond	-32.1	-23.3	17.1
C=CC1CC(NC(C)=O)C(=O)O1 + BrBr (bromine) → CC(=O)NC1CC(C(Br)CBr)OC1=O	addition of bromine to the C=C bond	-28.0	-15.8	11.6
C=CC1CC(NC(C)=O)C(=O)O1 + Br (hydrogen bromide) → CC(=O)NC1CC(CCBr)OC1=O	addition of hydrogen bromide to the C=C bond	-18.4	-7.1	5.2
C=CC1CC(NC(C)=O)C(=O)O1 + O (water) → C=CC1CC(N)C(=O)O1 + CC(=O)O (acetic acid)	hydrolysis of the C(=O)-N bond	5.9	4.5	-3.3
C=CC1CC(NC(C)=O)C(=O)O1 + C (methane) → C=CC1CC(NC=O)C(=O)O1 + CC (ethane)	exchange of groups with methane	9.2	9.0	-6.6
C=CC1CC(NC(C)=O)C(=O)O1 + Br (hydrogen bromide) → CC(=O)NC1CC(C(C)Br)OC1=O	addition of hydrogen bromide to the C=C bond	-19.7	-8.6	6.3
C=CC1CC(NC(C)=O)C(=O)O1 + O (water) → CC(=O)NC1CC(C(C)O)OC1=O	addition of water to the C=C bond	-13.4	-1.9	1.4
C=CC1CC(NC(C)=O)C(=O)O1 + O (water) → CC(=O)NC1CC(CCO)OC1=O	addition of water to the C=C bond	-10.5	0.7	-0.5
COC(=O)c1cccc(C(=O)CBr)c1 + ClCl (chlorine) → COC(=O)c1cc(C(=O)CBr)ccc1Cl + Cl (hydrogen chloride)	chlorination of the aromatic ring	-24.0	-23.4	17.2
COC(=O)c1cccc(C(=O)CBr)c1 + ClCl (chlorine) → COC(=O)c1cccc(C(=O)C(Cl)Br)c1 + Cl (hydrogen chloride)	chlorination of a saturated carbon	-23.8	-23.1	16.9
COC(=O)c1cccc(C(=O)CBr)c1 + ClCl (chlorine) → COC(=O)c1cccc(C(=O)CBr)c1Cl + Cl (hydrogen chloride)	chlorination of the aromatic ring	-19.7	-19.0	14.0
COC(=O)c1cccc(C(=O)CBr)c1 + CN (methylamine) → CN=C(CBr)c1cccc(C(=O)OC)c1 + O (water)	imine formation with methylamine	-1.7	-0.2	0.2
COC(=O)c1cccc(C(=O)CBr)c1 + O[N+](=O)[O-] (nitric acid) → COC(=O)c1cc(C(=O)CBr)ccc1[N+](=O)[O-] + O (water)	nitration of the aromatic ring with nitric acid	-22.3	-20.9	15.3
COC(=O)c1cccc(C(=O)CBr)c1 + ClCl (chlorine) → O=C(CBr)c1cccc(C(=O)OCCl)c1 + Cl (hydrogen chloride)	chlorination of a saturated carbon	-26.5	-25.9	19.0
COC(=O)c1cccc(C(=O)CBr)c1 + O (water) → CO (methanol) + O=C(O)c1cccc(C(=O)CBr)c1	hydrolysis of the C(=O)-O bond	5.2	3.8	-2.8
COC(=O)c1cccc(C(=O)CBr)c1 + C (methane) → COC(=O)c1cccc(C)c1 + O=CCBr	exchange of groups with methane	9.7	5.9	-4.3
COCCOC=CCO + O (water) → COCCOC(O)CCO	addition of water to the C=C bond	-15.5	-3.6	2.7
COCCOC=CCO + BrBr (bromine) → COCCOC(Br)C(Br)CO	addition of bromine to the C=C bond	-30.3	-17.1	12.5
COCCOC=CCO + C (methane) → C=COCCOC + CCO (ethanol)	exchange of groups with methane	3.8	1.9	-1.4
COCCOC=CCO + [H][H] (hydrogen) → COCCOCCCO	hydrogenation of the C=C bond	-27.9	-18.5	13.6
COCCOC=CCO + ClCl (chlorine) → COC(Cl)COC=CCO + Cl (hydrogen chloride)	chlorination of a saturated carbon	-33.8	-32.8	24.0
COCCOC=CCO + ClCl (chlorine) → COCCOC=CC(O)Cl + Cl (hydrogen chloride)	chlorination of a saturated carbon	-33.3	-32.3	23.6
COCCOC=CCO + Cl (hydrogen chloride) → COCCOC(Cl)CCO	addition of hydrogen chloride to the C=C bond	-19.0	-7.2	5.3
COCCOC=CCO + C=CC=C (1,3-butadiene) → COCCOC1CC=CCC1CO	Diels-Alder reaction with 1,3-butadiene	-39.8	-23.0	16.9
N#CC1SCCCSCC1(Cc1nncn1C=O)C(Cl)=NO + CO (methanol) → COC(O)n1cnnc1CC1(C(Cl)=NO)CSCCCSC1C#N	addition of methanol to the carbonyl group	-8.5	4.8	-3.5
N#CC1SCCCSCC1(Cc1nncn1C=O)C(Cl)=NO + C (methane) → C#N (hydrogen cyanide) + CC1SCCCSCC1(Cc1nncn1C=O)C(Cl)=NO	exchange of groups with methane	5.1	4.8	-3.5
N#CC1SCCCSCC1(Cc1nncn1C=O)C(Cl)=NO + OO (hydrogen peroxide) → N#CC1S(=O)CCCSCC1(Cc1nncn1C=O)C(Cl)=NO + O (water)	oxidation of the sulfur atom with hydrogen peroxide	-51.9	-50.3	36.8
N#CC1SCCCSCC1(Cc1nncn1C=O)C(Cl)=NO + C (methane) → CC1(Cc2nncn2C=O)CSCCCSC1C#N + ON=CCl	exchange of groups with methane	2.5	-0.4	0.3
N#CC1SCCCSCC1(Cc1nncn1C=O)C(Cl)=NO + OO (hydrogen peroxide) → N#CC1SCCCS(=O)CC1(Cc1nncn1C=O)C(Cl)=NO + O (water)	oxidation of the sulfur atom with hydrogen peroxide	-50.7	-49.3	36.1
N#CC1SCCCSCC1(Cc1nncn1C=O)C(Cl)=NO + OO (hydrogen peroxide) → N#CC1SCCCSCC1(Cc1nncn1C(=O)O)C(Cl)=NO + O (water)	oxidation of the C(=O)-H group with hydrogen peroxide	-84.5	-83.0	60.8
N#CC1SCCCSCC1(Cc1nncn1C=O)C(Cl)=NO + ClCl (chlorine) → N#CC1SC(Cl)CCSCC1(Cc1nncn1C=O)C(Cl)=NO + Cl (hydrogen chloride)	chlorination of a saturated carbon	-29.8	-29.1	21.3
N#CC1SCCCSCC1(Cc1nncn1C=O)C(Cl)=NO + O (water) → NC(=O)C1SCCCSCC1(Cc1nncn1C=O)C(Cl)=NO	addition of water to the C≡N bond	-18.1	-6.1	4.5
O=C(NCO)OCCc1ccccc1 + C (methane) → CCc1ccccc1 (ethylbenzene) + COC(=O)NCO	exchange of groups with methane	6.4	3.0	-2.2
O=C(NCO)OCCc1ccccc1 + O[N+](=O)[O-] (nitric acid) → O=C(NCO)OCCc1ccccc1[N+](=O)[O-] + O (water)	nitration of the aromatic ring with nitric acid	-29.2	-27.0	19.8
O=C(NCO)OCCc1ccccc1 + ClCl (chlorine) → O=C(NCO)OCCc1cccc(Cl)c1 + Cl (hydrogen chloride)	chlorination of the aromatic ring	-29.0	-28.3	20.7
O=C(NCO)OCCc1ccccc1 + ClCl (chlorine) → O=C(NCO)OCCc1ccc(Cl)cc1 + Cl (hydrogen chloride)	chlorination of the aromatic ring	-27.4	-26.6	19.5
O=C(NCO)OCCc1ccccc1 + O[N+](=O)[O-] (nitric acid) → O=C(NCO)OCCc1ccc([N+](=O)[O-])cc1 + O (water)	nitration of the aromatic ring with nitric acid	-30.1	-28.6	21.0
O=C(NCO)OCCc1ccccc1 + ClCl (chlorine) → O=C(NC(O)Cl)OCCc1ccccc1 + Cl (hydrogen chloride)	chlorination of a saturated carbon	-29.6	-29.5	21.6
O=C(NCO)OCCc1ccccc1 + ClCl (chlorine) → O=C(NCO)OCC(Cl)c1ccccc1 + Cl (hydrogen chloride)	chlorination of a saturated carbon	-28.8	-28.2	20.6
O=C(NCO)OCCc1ccccc1 + O (water) → O=C(O)NCO + OCCc1ccccc1 ((2-hydroxyethyl)benzene)	hydrolysis of the C(=O)-O bond	4.0	1.8	-1.3
C[SiH2][SiH3] + ClCl (chlorine) → [SiH3][SiH2]CCl + Cl (hydrogen chloride)	chlorination of a saturated carbon	-24.3	-24.0	17.6